# Calculated reaction thermochemistry (gas phase, 298.15 K, ±3 kJ/mol)

reaction	type	reaction enthalpy (kJ/mol)
OC1CN(S)CCO1 + ClCl -> OC1CN(S)C(Cl)CO1 + Cl	chlorination of a saturated carbon	-139
OC1CN(S)CCO1 + ClCl -> OC1OCCN(S)C1Cl + Cl	chlorination of a saturated carbon	-137